Reaction thermochemistry (computed, isolated molecules, 298.15 K, machine-learned potential, ±0.6 kcal/mol)

| reaction | type | heat of reaction (kcal/mol) | Gibbs energy of reaction (kcal/mol) |
| --- | --- | --- | --- |
| O=CCSCBr + CO → COC(O)CSCBr | addition of methanol to the carbonyl group | -12.9 | 0.0 |
| O=CCSCC1CC1 + OO → O=CCS(=O)CC1CC1 + O | oxidation of the sulfur atom with hydrogen peroxide | -48.9 | -48.0 |
| O=CCSCC=O + C#N → N#CC(O)CSCC=O | addition of hydrogen cyanide to the carbonyl group | -15.0 | -3.0 |